**Tautomers, calculated (isolated molecules, 298.15 K, machine-learned potential, ±3 kJ/mol)**

tautomer A: tautomer B | ΔH (A to B) (kJ/mol) | ΔG (A to B) (kJ/mol)
O=C(CCc1ccccc1)SCCO: OCCSC(O)=CCc1ccccc1 | 81.7 | 80.1